# Conformers (computed, gas phase, atoms numbered as in the SMILES, hydrogens last, ±0.1 kcal/mol)

## CC#C[C@H](C#N)CC(C)(C)C

conformer,shape,energy above the lowest (kcal/mol)
1,C3-C4-C7-C8 -158°; C4-C7-C8-C9 65°,0.00
2,C3-C4-C7-C8 -82°; C4-C7-C8-C9 -65°,0.20
3,C3-C4-C7-C8 65°; C4-C7-C8-C9 63°,1.71

## CCC(=O)[C@H](O)C(F)F

conformer,shape,energy above the lowest (kcal/mol)
1,C1-C2-C3-O4 -9°; C2-C3-C5-O6 179°; C3-C5-O6-H16 -1°; C3-C5-C7-F8 -75°; hydrogen bond O6-H···O4 1.95 Å,0.00
2,C1-C2-C3-O4 66°; C2-C3-C5-O6 -175°; C3-C5-O6-H16 -7°; C3-C5-C7-F8 47°; hydrogen bond O6-H···O4 1.97 Å,1.01
3,C1-C2-C3-O4 8°; C2-C3-C5-O6 -158°; C3-C5-O6-H16 -16°; C3-C5-C7-F8 -174°; hydrogen bond O6-H···O4 2.01 Å,1.47
4,C1-C2-C3-O4 -84°; C2-C3-C5-O6 -160°; C3-C5-O6-H16 -13°; C3-C5-C7-F8 -174°; hydrogen bond O6-H···O4 1.99 Å,2.38
5,C1-C2-C3-O4 0°; C2-C3-C5-O6 1°; C3-C5-O6-H16 -83°; C3-C5-C7-F8 74°,3.07

## CC(C)c1cccc(C(=O)Cc2ccccc2)c1

conformer,shape,energy above the lowest (kcal/mol)
1,C1-C2-C4-C5 -115°; C7-C8-C9-O10 5°; C8-C9-C11-C12 -74°; C9-C11-C12-C13 -48°,0.00
2,C1-C2-C4-C5 -118°; C7-C8-C9-O10 0°; C8-C9-C11-C12 -71°; C9-C11-C12-C13 -47°,0.00
3,C1-C2-C4-C5 -118°; C7-C8-C9-O10 -178°; C8-C9-C11-C12 -76°; C9-C11-C12-C13 132°,0.49
4,C1-C2-C4-C5 -117°; C7-C8-C9-O10 -174°; C8-C9-C11-C12 -77°; C9-C11-C12-C13 134°,0.52
5,C1-C2-C4-C5 -117°; C7-C8-C9-O10 -175°; C8-C9-C11-C12 71°; C9-C11-C12-C13 48°,0.58